**Effects of one substituent (computed, isolated molecules, 298.15 K, ±0.5 kcal/mol)**

Bond dissociation enthalpy

substituent	molecule	product	bond dissociation enthalpy (kcal/mol)
H	CN(C=O)CC(C)(C)C	CN([CH]C(C)(C)C)C=O + [H]	96.7
vinyl	C=CCN(C=O)CC(C)(C)C	C=CCN([CH]C(C)(C)C)C=O + [H]	97.3
methoxycarbonyl	COC(=O)CN(C=O)CC(C)(C)C	COC(=O)CN([CH]C(C)(C)C)C=O + [H]	97.7
carboxymethyl	CC(C)(C)CN(C=O)CCC(=O)O	CC(C)(C)[CH]N(C=O)CCC(=O)O + [H]	99.2
chloromethyl	CC(C)(C)CN(C=O)CCCl	CC(C)(C)[CH]N(C=O)CCCl + [H]	99.3
cyanomethyl	CC(C)(C)CN(C=O)CCC#N	CC(C)(C)[CH]N(C=O)CCC#N + [H]	99.5

substituent	molecule	product	bond dissociation enthalpy (kcal/mol)
H	CC(C)(C)CCN	CC(C)(C)CC[NH] + [H]	99.5
methoxymethyl	COCC(N)CC(C)(C)C	COCC([NH])CC(C)(C)C + [H]	100.5
aminomethyl	CC(C)(C)CC(N)CN	CC(C)(C)CC([NH])CN + [H]	100.6
cyanomethyl	CC(C)(C)CC(N)CC#N	CC(C)(C)CC([NH])CC#N + [H]	100.6
4-nitrophenyl	CC(C)(C)CC(N)c1ccc([N+](=O)[O-])cc1	CC(C)(C)CC([NH])c1ccc([N+](=O)[O-])cc1 + [H]	101.1
trifluoromethoxy	CC(C)(C)CC(N)OC(F)(F)F	CC(C)(C)CC([NH])OC(F)(F)F + [H]	104.4

Deprotonation enthalpy

substituent	molecule	product	deprotonation enthalpy (kcal/mol)
carboxy	O=C(O)CS(=O)(=O)NC[N+](=O)[O-]	O=C(O)CS(=O)(=O)N[CH-][N+](=O)[O-]	326.0
hydroxy	O=[N+]([O-])CNS(=O)(=O)CO	O=[N+]([O-])[CH-]NS(=O)(=O)CO	327.2
acetamido	CC(=O)NCS(=O)(=O)NC[N+](=O)[O-]	CC(=O)NCS(=O)(=O)N[CH-][N+](=O)[O-]	327.2
carbamoyl	NC(=O)CS(=O)(=O)NC[N+](=O)[O-]	NC(=O)CS(=O)(=O)N[CH-][N+](=O)[O-]	328.2
mercapto	O=[N+]([O-])CNS(=O)(=O)CS	O=[N+]([O-])[CH-]NS(=O)(=O)CS	330.9
cyano	N#CCS(=O)(=O)NC[N+](=O)[O-]	N#CCS(=O)(=O)N[CH-][N+](=O)[O-]	331.2
nitro	O=[N+]([O-])CNS(=O)(=O)C[N+](=O)[O-]	O=[N+]([O-])[CH-]NS(=O)(=O)C[N+](=O)[O-]	331.5
formyl	O=CCS(=O)(=O)NC[N+](=O)[O-]	O=CCS(=O)(=O)N[CH-][N+](=O)[O-]	331.9
trifluoromethyl	O=[N+]([O-])CNS(=O)(=O)CC(F)(F)F	O=[N+]([O-])[CH-]NS(=O)(=O)CC(F)(F)F	332.0
amino	NCS(=O)(=O)NC[N+](=O)[O-]	NCS(=O)(=O)N[CH-][N+](=O)[O-]	332.8
bromo	O=[N+]([O-])CNS(=O)(=O)CBr	O=[N+]([O-])[CH-]NS(=O)(=O)CBr	333.5
aminomethyl	NCCS(=O)(=O)NC[N+](=O)[O-]	NCCS(=O)(=O)N[CH-][N+](=O)[O-]	333.9
hydroxymethyl	O=[N+]([O-])CNS(=O)(=O)CCO	O=[N+]([O-])[CH-]NS(=O)(=O)CCO	333.9
methylsulfonyl	CS(=O)(=O)CS(=O)(=O)NC[N+](=O)[O-]	CS(=O)(=O)CS(=O)(=O)N[CH-][N+](=O)[O-]	334.1
acetoxy	CC(=O)OCS(=O)(=O)NC[N+](=O)[O-]	CC(=O)OCS(=O)(=O)N[CH-][N+](=O)[O-]	334.4
acetyl	CC(=O)CS(=O)(=O)NC[N+](=O)[O-]	CC(=O)CS(=O)(=O)N[CH-][N+](=O)[O-]	335.6
methylthio	CSCS(=O)(=O)NC[N+](=O)[O-]	CSCS(=O)(=O)N[CH-][N+](=O)[O-]	335.7
chloro	O=[N+]([O-])CNS(=O)(=O)CCl	O=[N+]([O-])[CH-]NS(=O)(=O)CCl	335.8
fluoro	O=[N+]([O-])CNS(=O)(=O)CF	O=[N+]([O-])[CH-]NS(=O)(=O)CF	335.9
vinyl	C=CCS(=O)(=O)NC[N+](=O)[O-]	C=CCS(=O)(=O)N[CH-][N+](=O)[O-]	336.2
methoxycarbonyl	COC(=O)CS(=O)(=O)NC[N+](=O)[O-]	COC(=O)CS(=O)(=O)N[CH-][N+](=O)[O-]	336.3
phenyl	O=[N+]([O-])CNS(=O)(=O)Cc1ccccc1	O=[N+]([O-])[CH-]NS(=O)(=O)Cc1ccccc1	336.4
tert-butyl	CC(C)(C)CS(=O)(=O)NC[N+](=O)[O-]	CC(C)(C)CS(=O)(=O)N[CH-][N+](=O)[O-]	336.8
H	CS(=O)(=O)NC[N+](=O)[O-]	CS(=O)(=O)N[CH-][N+](=O)[O-]	336.8
benzyl	O=[N+]([O-])CNS(=O)(=O)CCc1ccccc1	O=[N+]([O-])[CH-]NS(=O)(=O)CCc1ccccc1	336.8
cyclopropyl	O=[N+]([O-])CNS(=O)(=O)CC1CC1	O=[N+]([O-])[CH-]NS(=O)(=O)CC1CC1	336.9
ethyl	CCCS(=O)(=O)NC[N+](=O)[O-]	CCCS(=O)(=O)N[CH-][N+](=O)[O-]	337.0
methoxy	COCS(=O)(=O)NC[N+](=O)[O-]	COCS(=O)(=O)N[CH-][N+](=O)[O-]	337.1
methyl	CCS(=O)(=O)NC[N+](=O)[O-]	CCS(=O)(=O)N[CH-][N+](=O)[O-]	337.3
isopropyl	CC(C)CS(=O)(=O)NC[N+](=O)[O-]	CC(C)CS(=O)(=O)N[CH-][N+](=O)[O-]	337.4
ethynyl	C#CCS(=O)(=O)NC[N+](=O)[O-]	C#CCS(=O)(=O)N[CH-][N+](=O)[O-]	337.7
dimethylamino	CN(C)CS(=O)(=O)NC[N+](=O)[O-]	CN(C)CS(=O)(=O)N[CH-][N+](=O)[O-]	339.7